Computed bond dissociation enthalpies (isolated molecules, 298.15 K, some bonds left out, ±2 kJ/mol):

**Nc1ccc(F)cc1**

bond: radicals formed | bond dissociation enthalpy (kJ/mol)
- C-N: amino radical, [NH2] + Fc1cc[c]cc1 | 434
- C-F: Nc1cc[c]cc1 + fluorine atom, [F] | 529
- N-H: [NH]c1ccc(F)cc1 + hydrogen atom, [H] | 376
- C-H: Nc1[c]cc(F)cc1 + hydrogen atom, [H] | 475
- C-H: Nc1c[c]c(F)cc1 + hydrogen atom, [H] | 481

**CC(=O)c1cc(C(=O)O)nc(Cl)n1**

- C-C: methyl radical, [CH3] + O=[C]c1cc(C(=O)O)nc(Cl)n1 | 376
- C-C: acetyl radical, C[C]=O + O=C(O)c1c[c]nc(Cl)n1 | 389
- C-C: CC(=O)c1c[c]nc(Cl)n1 + O=[C]O | 416
- C-Cl: CC(=O)c1cc(C(=O)O)n[c]n1 + chlorine atom, [Cl] | 392
- C-H: [CH2]C(=O)c1cc(C(=O)O)nc(Cl)n1 + hydrogen atom, [H] | 399
- C-H: CC(=O)c1[c]c(C(=O)O)nc(Cl)n1 + hydrogen atom, [H] | 501
- O-H: CC(=O)c1cc(C([O])=O)nc(Cl)n1 + hydrogen atom, [H] | 473

**CCC(=O)OCN(C)C**

- C-C: methyl radical, [CH3] + [CH2]C(=O)OCN(C)C | 361
- C-C: ethyl radical, [CH2]C + CN(C)CO[C]=O | 381
- C-O: CC[C]=O + CN(C)C[O] | 416
- C-O: CCC([O])=O + [CH2]N(C)C | 356
- C-N: [CH2]OC(=O)CC + C[N]C | 348
- C-N: CCC(=O)OC[N]C + methyl radical, [CH3] | 340
- C-H: [CH2]CC(=O)OCN(C)C + hydrogen atom, [H] | 424
- C-H: C[CH]C(=O)OCN(C)C + hydrogen atom, [H] | 392
- C-H: CCC(=O)O[CH]N(C)C + hydrogen atom, [H] | 401
- C-H: [CH2]N(C)COC(=O)CC + hydrogen atom, [H] | 393

**CC(=O)Nc1ccc(F)cc1**

- C-C: methyl radical, [CH3] + O=[C]Nc1ccc(F)cc1 | 368
- C-N: acetyl radical, C[C]=O + [NH]c1ccc(F)cc1 | 344
- C-N: CC([NH])=O + Fc1cc[c]cc1 | 459
- C-F: CC(=O)Nc1cc[c]cc1 + fluorine atom, [F] | 529
- C-H: [CH2]C(=O)Nc1ccc(F)cc1 + hydrogen atom, [H] | 410
- N-H: CC(=O)[N]c1ccc(F)cc1 + hydrogen atom, [H] | 399
- C-H: CC(=O)Nc1[c]cc(F)cc1 + hydrogen atom, [H] | 474
- C-H: CC(=O)Nc1c[c]c(F)cc1 + hydrogen atom, [H] | 481

**C[Si](C)(C)n1cccn1**

- C-Si: methyl radical, [CH3] + C[Si](C)n1cccn1 | 400
- N-Si: C[Si](C)C + C1=C[N]N=C1 | 485
- C-H: [CH2][Si](C)(C)n1cccn1 + hydrogen atom, [H] | 425
- C-H: C[Si](C)(C)n1[c]ccn1 + hydrogen atom, [H] | 496
- C-H: C[Si](C)(C)n1c[c]cn1 + hydrogen atom, [H] | 503
- C-H: C[Si](C)(C)n1cc[c]n1 + hydrogen atom, [H] | 488

**O=P(O)(O)OC=CCC1CC1**

- O-P: O=[P](O)OC=CCC1CC1 + hydroxyl radical, [OH] | 515
- O-P: O=[P](O)O + [O]C=CCC1CC1 | 361
- C-O: [O]P(=O)(O)O + [CH]=CCC1CC1 | 438
- C-C: [CH]=COP(=O)(O)O + [CH2]C1CC1 | 424
- C-C: [CH2]C=COP(=O)(O)O + [CH]1CC1 | 352
- O-H: [O]P(=O)(O)OC=CCC1CC1 + hydrogen atom, [H] | 486
- C-H: O=P(O)(O)O[C]=CCC1CC1 + hydrogen atom, [H] | 469
- C-H: O=P(O)(O)OC=[C]CC1CC1 + hydrogen atom, [H] | 466
- C-H: O=P(O)(O)OC=C[CH]C1CC1 + hydrogen atom, [H] | 356
- C-H: O=P(O)(O)OC=CC[C]1CC1 + hydrogen atom, [H] | 446
- C-H: O=P(O)(O)OC=CCC1[CH]C1 + hydrogen atom, [H] | 458

**NCC=CC(=O)CS**

- C-N: amino radical, [NH2] + [CH2]C=CC(=O)CS | 286
- C-C: [CH2]N + [CH]=CC(=O)CS | 395
- C-C: [CH]=CCN + O=[C]CS | 407
- C-C: NCC=C[C]=O + [CH2]S | 320
- C-S: [CH2]C(=O)C=CCN + sulfanyl radical, [SH] | 285
- N-H: [NH]CC=CC(=O)CS + hydrogen atom, [H] | 422
- C-H: N[CH]C=CC(=O)CS + hydrogen atom, [H] | 302
- C-H: NC[C]=CC(=O)CS + hydrogen atom, [H] | 455
- C-H: NCC=[C]C(=O)CS + hydrogen atom, [H] | 456
- C-H: NCC=CC(=O)[CH]S + hydrogen atom, [H] | 337
- S-H: NCC=CC(=O)C[S] + hydrogen atom, [H] | 366

**acetylacetone, CC(=O)CC(C)=O**

- C-C: methyl radical, [CH3] + CC(=O)C[C]=O | 358
- C-C: acetyl radical, C[C]=O + [CH2]C(C)=O | 323
- C-H: [CH2]C(=O)CC(C)=O + hydrogen atom, [H] | 403
- C-H: CC(=O)[CH]C(C)=O + hydrogen atom, [H] | 384